## Bond lengths and angles, computed (gas phase, atoms numbered as in the SMILES, hydrogens last)

### C[C@@H](NCc1cccc(O)c1)O[C@H]1CCCN1

{"bond": "C1-C2", "length_angstrom": 1.515}
{"bond": "C2-N3", "length_angstrom": 1.453}
{"bond": "N3-C4", "length_angstrom": 1.455}
{"bond": "C4-C5", "length_angstrom": 1.507}
{"bond": "C5:C6", "length_angstrom": 1.393}
{"bond": "C6:C7", "length_angstrom": 1.390}
{"bond": "C7:C8", "length_angstrom": 1.389}
{"bond": "C8:C9", "length_angstrom": 1.392}
{"bond": "C9-O10", "length_angstrom": 1.366}
{"bond": "C9:C11", "length_angstrom": 1.388}
{"bond": "C2-O12", "length_angstrom": 1.408}
{"bond": "O12-C13", "length_angstrom": 1.425}
{"bond": "C13-C14", "length_angstrom": 1.520}
{"bond": "C14-C15", "length_angstrom": 1.526}
{"bond": "C15-C16", "length_angstrom": 1.526}
{"bond": "C16-N17", "length_angstrom": 1.472}
{"bond": "C11:C5", "length_angstrom": 1.392}
{"bond": "N17-C13", "length_angstrom": 1.452}
{"bond": "C1-H18", "length_angstrom": 1.090}
{"bond": "C1-H19", "length_angstrom": 1.089}
{"bond": "C1-H20", "length_angstrom": 1.088}
{"bond": "C2-H21", "length_angstrom": 1.094}
{"bond": "N3-H22", "length_angstrom": 1.014}
{"bond": "C4-H23", "length_angstrom": 1.098}
{"bond": "C4-H24", "length_angstrom": 1.093}
{"bond": "C6-H25", "length_angstrom": 1.082}
{"bond": "C7-H26", "length_angstrom": 1.081}
{"bond": "C8-H27", "length_angstrom": 1.083}
{"bond": "O10-H28", "length_angstrom": 0.959}
{"bond": "C11-H29", "length_angstrom": 1.081}
{"bond": "C13-H30", "length_angstrom": 1.089}
{"bond": "C14-H31", "length_angstrom": 1.092}
{"bond": "C14-H32", "length_angstrom": 1.087}
{"bond": "C15-H33", "length_angstrom": 1.089}
{"bond": "C15-H34", "length_angstrom": 1.088}
{"bond": "C16-H35", "length_angstrom": 1.089}
{"bond": "C16-H36", "length_angstrom": 1.094}
{"bond": "N17-H37", "length_angstrom": 1.007}

{"angle": "C1-C2-N3", "value_degrees": 114.7}
{"angle": "C1-C2-O12", "value_degrees": 106.1}
{"angle": "N3-C2-O12", "value_degrees": 109.5}
{"angle": "C2-N3-C4", "value_degrees": 114.3}
{"angle": "N3-C4-C5", "value_degrees": 111.1}
{"angle": "C4-C5-C6", "value_degrees": 120.6}
{"angle": "C4-C5-C11", "value_degrees": 119.9}
{"angle": "C6-C5-C11", "value_degrees": 119.6}
{"angle": "C5-C6-C7", "value_degrees": 120.1}
{"angle": "C6-C7-C8", "value_degrees": 120.5}
{"angle": "C7-C8-C9", "value_degrees": 119.3}
{"angle": "C8-C9-O10", "value_degrees": 122.2}
{"angle": "C8-C9-C11", "value_degrees": 120.6}
{"angle": "O10-C9-C11", "value_degrees": 117.3}

### C[C@@H](NCc1ccccc1)c1cc(CN(C)C)ccc1S(C)(=O)=O

{"bond": "C1-C2", "length_angstrom": 1.529}
{"bond": "C2-N3", "length_angstrom": 1.466}
{"bond": "N3-C4", "length_angstrom": 1.455}
{"bond": "C4-C5", "length_angstrom": 1.512}
{"bond": "C5:C6", "length_angstrom": 1.395}
{"bond": "C6:C7", "length_angstrom": 1.390}
{"bond": "C7:C8", "length_angstrom": 1.391}
{"bond": "C8:C9", "length_angstrom": 1.390}
{"bond": "C9:C10", "length_angstrom": 1.391}
{"bond": "C2-C11", "length_angstrom": 1.521}
{"bond": "C11:C12", "length_angstrom": 1.395}
{"bond": "C12:C13", "length_angstrom": 1.391}
{"bond": "C13-C14", "length_angstrom": 1.507}
{"bond": "C14-N15", "length_angstrom": 1.452}
{"bond": "N15-C16", "length_angstrom": 1.451}
{"bond": "N15-C17", "length_angstrom": 1.453}
{"bond": "C13:C18", "length_angstrom": 1.389}
{"bond": "C18:C19", "length_angstrom": 1.387}
{"bond": "C19:C20", "length_angstrom": 1.396}
{"bond": "C20-S21", "length_angstrom": 1.777}
{"bond": "S21-C22", "length_angstrom": 1.765}
{"bond": "S21=O23", "length_angstrom": 1.435}
{"bond": "S21=O24", "length_angstrom": 1.437}
{"bond": "C10:C5", "length_angstrom": 1.393}
{"bond": "C20:C11", "length_angstrom": 1.407}
{"bond": "C1-H25", "length_angstrom": 1.087}
{"bond": "C1-H26", "length_angstrom": 1.091}
{"bond": "C1-H27", "length_angstrom": 1.090}
{"bond": "C2-H28", "length_angstrom": 1.092}
{"bond": "N3-H29", "length_angstrom": 1.011}
{"bond": "C4-H30", "length_angstrom": 1.092}
{"bond": "C4-H31", "length_angstrom": 1.100}
{"bond": "C6-H32", "length_angstrom": 1.081}
{"bond": "C7-H33", "length_angstrom": 1.082}
{"bond": "C8-H34", "length_angstrom": 1.081}
{"bond": "C9-H35", "length_angstrom": 1.081}
{"bond": "C10-H36", "length_angstrom": 1.083}
{"bond": "C12-H37", "length_angstrom": 1.083}
{"bond": "C14-H38", "length_angstrom": 1.103}
{"bond": "C14-H39", "length_angstrom": 1.093}
{"bond": "C16-H40", "length_angstrom": 1.101}
{"bond": "C16-H41", "length_angstrom": 1.088}
{"bond": "C16-H42", "length_angstrom": 1.089}
{"bond": "C17-H43", "length_angstrom": 1.089}
{"bond": "C17-H44", "length_angstrom": 1.102}
{"bond": "C17-H45", "length_angstrom": 1.088}
{"bond": "C18-H46", "length_angstrom": 1.082}
{"bond": "C19-H47", "length_angstrom": 1.080}
{"bond": "C22-H48", "length_angstrom": 1.087}
{"bond": "C22-H49", "length_angstrom": 1.088}
{"bond": "C22-H50", "length_angstrom": 1.086}

{"angle": "C1-C2-N3", "value_degrees": 113.6}
{"angle": "C1-C2-C11", "value_degrees": 112.1}
{"angle": "N3-C2-C11", "value_degrees": 113.3}
{"angle": "C2-N3-C4", "value_degrees": 112.4}
{"angle": "N3-C4-C5", "value_degrees": 111.8}
{"angle": "C4-C5-C6", "value_degrees": 121.1}
{"angle": "C4-C5-C10", "value_degrees": 120.1}
{"angle": "C6-C5-C10", "value_degrees": 118.7}
{"angle": "C5-C6-C7", "value_degrees": 120.6}
{"angle": "C6-C7-C8", "value_degrees": 120.3}
{"angle": "C7-C8-C9", "value_degrees": 119.5}
{"angle": "C8-C9-C10", "value_degrees": 120.0}
{"angle": "C9-C10-C5", "value_degrees": 120.8}
{"angle": "C2-C11-C12", "value_degrees": 115.5}

### C[C@@H](NCc1nonc1Br)[C@@H]1CCC[C@@H](OC(F)(F)F)CC1

{"bond": "C1-C2", "length_angstrom": 1.526}
{"bond": "C2-N3", "length_angstrom": 1.468}
{"bond": "N3-C4", "length_angstrom": 1.454}
{"bond": "C4-C5", "length_angstrom": 1.491}
{"bond": "C5:N6", "length_angstrom": 1.301}
{"bond": "N6:O7", "length_angstrom": 1.373}
{"bond": "O7:N8", "length_angstrom": 1.372}
{"bond": "N8:C9", "length_angstrom": 1.299}
{"bond": "C9-Br10", "length_angstrom": 1.850}
{"bond": "C2-C11", "length_angstrom": 1.536}
{"bond": "C11-C12", "length_angstrom": 1.538}
{"bond": "C12-C13", "length_angstrom": 1.530}
{"bond": "C13-C14", "length_angstrom": 1.528}
{"bond": "C14-C15", "length_angstrom": 1.516}
{"bond": "C15-O16", "length_angstrom": 1.461}
{"bond": "O16-C17", "length_angstrom": 1.329}
{"bond": "C17-F18", "length_angstrom": 1.342}
{"bond": "C17-F19", "length_angstrom": 1.323}
{"bond": "C17-F20", "length_angstrom": 1.343}
{"bond": "C15-C21", "length_angstrom": 1.521}
{"bond": "C21-C22", "length_angstrom": 1.532}
{"bond": "C9:C5", "length_angstrom": 1.425}
{"bond": "C22-C11", "length_angstrom": 1.531}
{"bond": "C1-H23", "length_angstrom": 1.092}
{"bond": "C1-H24", "length_angstrom": 1.090}
{"bond": "C1-H25", "length_angstrom": 1.088}
{"bond": "C2-H26", "length_angstrom": 1.095}
{"bond": "N3-H27", "length_angstrom": 1.012}
{"bond": "C4-H28", "length_angstrom": 1.090}
{"bond": "C4-H29", "length_angstrom": 1.096}
{"bond": "C11-H30", "length_angstrom": 1.097}
{"bond": "C12-H31", "length_angstrom": 1.088}
{"bond": "C12-H32", "length_angstrom": 1.096}
{"bond": "C13-H33", "length_angstrom": 1.091}
{"bond": "C13-H34", "length_angstrom": 1.092}
{"bond": "C14-H35", "length_angstrom": 1.094}
{"bond": "C14-H36", "length_angstrom": 1.091}
{"bond": "C15-H37", "length_angstrom": 1.090}
{"bond": "C21-H38", "length_angstrom": 1.093}
{"bond": "C21-H39", "length_angstrom": 1.090}
{"bond": "C22-H40", "length_angstrom": 1.089}
{"bond": "C22-H41", "length_angstrom": 1.089}

{"angle": "C1-C2-N3", "value_degrees": 111.5}
{"angle": "C1-C2-C11", "value_degrees": 113.9}
{"angle": "N3-C2-C11", "value_degrees": 108.5}
{"angle": "C2-N3-C4", "value_degrees": 114.3}
{"angle": "N3-C4-C5", "value_degrees": 108.8}
{"angle": "C4-C5-N6", "value_degrees": 123.4}
{"angle": "C4-C5-C9", "value_degrees": 128.9}
{"angle": "N6-C5-C9", "value_degrees": 107.6}
{"angle": "C5-N6-O7", "value_degrees": 106.3}
{"angle": "N6-O7-N8", "value_degrees": 111.2}
{"angle": "O7-N8-C9", "value_degrees": 104.8}
{"angle": "N8-C9-Br10", "value_degrees": 122.2}
{"angle": "N8-C9-C5", "value_degrees": 110.1}
{"angle": "Br10-C9-C5", "value_degrees": 127.7}

### C[C@@H](NCc1nonc1Br)[C@H]1CCC[C@H](OC(F)(F)F)CC1

{"bond": "C1-C2", "length_angstrom": 1.522}
{"bond": "C2-N3", "length_angstrom": 1.466}
{"bond": "N3-C4", "length_angstrom": 1.454}
{"bond": "C4-C5", "length_angstrom": 1.500}
{"bond": "C5:N6", "length_angstrom": 1.302}
{"bond": "N6:O7", "length_angstrom": 1.375}
{"bond": "O7:N8", "length_angstrom": 1.369}
{"bond": "N8:C9", "length_angstrom": 1.299}
{"bond": "C9-Br10", "length_angstrom": 1.854}
{"bond": "C2-C11", "length_angstrom": 1.536}
{"bond": "C11-C12", "length_angstrom": 1.531}
{"bond": "C12-C13", "length_angstrom": 1.528}
{"bond": "C13-C14", "length_angstrom": 1.524}
{"bond": "C14-C15", "length_angstrom": 1.518}
{"bond": "C15-O16", "length_angstrom": 1.456}
{"bond": "O16-C17", "length_angstrom": 1.331}
{"bond": "C17-F18", "length_angstrom": 1.323}
{"bond": "C17-F19", "length_angstrom": 1.340}
{"bond": "C17-F20", "length_angstrom": 1.342}
{"bond": "C15-C21", "length_angstrom": 1.526}
{"bond": "C21-C22", "length_angstrom": 1.528}
{"bond": "C9:C5", "length_angstrom": 1.425}
{"bond": "C22-C11", "length_angstrom": 1.534}
{"bond": "C1-H23", "length_angstrom": 1.090}
{"bond": "C1-H24", "length_angstrom": 1.089}
{"bond": "C1-H25", "length_angstrom": 1.089}
{"bond": "C2-H26", "length_angstrom": 1.102}
{"bond": "N3-H27", "length_angstrom": 1.013}
{"bond": "C4-H28", "length_angstrom": 1.088}
{"bond": "C4-H29", "length_angstrom": 1.090}
{"bond": "C11-H30", "length_angstrom": 1.096}
{"bond": "C12-H31", "length_angstrom": 1.094}
{"bond": "C12-H32", "length_angstrom": 1.091}
{"bond": "C13-H33", "length_angstrom": 1.092}
{"bond": "C13-H34", "length_angstrom": 1.092}
{"bond": "C14-H35", "length_angstrom": 1.093}
{"bond": "C14-H36", "length_angstrom": 1.091}
{"bond": "C15-H37", "length_angstrom": 1.091}
{"bond": "C21-H38", "length_angstrom": 1.090}
{"bond": "C21-H39", "length_angstrom": 1.092}
{"bond": "C22-H40", "length_angstrom": 1.092}
{"bond": "C22-H41", "length_angstrom": 1.091}

{"angle": "C1-C2-N3", "value_degrees": 109.7}
{"angle": "C1-C2-C11", "value_degrees": 113.5}
{"angle": "N3-C2-C11", "value_degrees": 108.0}
{"angle": "C2-N3-C4", "value_degrees": 115.7}
{"angle": "N3-C4-C5", "value_degrees": 114.3}
{"angle": "C4-C5-N6", "value_degrees": 123.5}
{"angle": "C4-C5-C9", "value_degrees": 129.2}
{"angle": "N6-C5-C9", "value_degrees": 107.3}
{"angle": "C5-N6-O7", "value_degrees": 106.4}
{"angle": "N6-O7-N8", "value_degrees": 111.2}
{"angle": "O7-N8-C9", "value_degrees": 104.7}
{"angle": "N8-C9-Br10", "value_degrees": 122.2}
{"angle": "N8-C9-C5", "value_degrees": 110.4}
{"angle": "Br10-C9-C5", "value_degrees": 127.4}